Relaxed molecules, computed positions (Å). Atoms in no particular order

| atom | x (Å) | y (Å) | z (Å) |
| --- | --- | --- | --- |
| C1 | -1.500 | -0.408 | -0.016 |
| H2 | 1.013 | -3.096 | -1.150 |
| C3 | 0.314 | -1.386 | -1.411 |
| H4 | -1.708 | -1.353 | 0.479 |
| H5 | 1.769 | 1.314 | 0.145 |
| C6 | -0.989 | -0.640 | -1.445 |
| C7 | 1.062 | 2.111 | 0.362 |
| H8 | 1.091 | 2.854 | -0.428 |
| H9 | -1.724 | -1.214 | -2.004 |
| C10 | -0.510 | 0.355 | 0.805 |
| O11 | 0.828 | 0.610 | 2.580 |
| H12 | -0.816 | 0.312 | -1.938 |
| O13 | 1.405 | -0.885 | -1.491 |
| O14 | 0.133 | -2.708 | -1.225 |
| N15 | -0.028 | -0.225 | 1.837 |
| O16 | -0.280 | 1.597 | 0.341 |
| H17 | 1.288 | 2.563 | 1.321 |
| H18 | -2.425 | 0.169 | -0.067 |
| H19 | 1.078 | 0.031 | 3.303 |

Bonds of each atom but hydrogen, with their lengths:
C1: H4 1.087, C6 1.535, C10 1.495, H18 1.091
C3: C6 1.502, O13 1.203, O14 1.347
C6: C1 1.535, C3 1.502, H9 1.087, H12 1.086
C7: H5 1.087, H8 1.085, O16 1.437, H17 1.084
C10: C1 1.495, N15 1.278, O16 1.346
O11: N15 1.408, H19 0.959
O13: C3 1.203
O14: H2 0.965, C3 1.347
N15: C10 1.278, O11 1.408
O16: C7 1.437, C10 1.346

Double bonds: C3=O13, C10=N15

SMILES: CO/C(CCC(=O)O)=N\O

Atoms in the order of the SMILES: C7, O16, C10, C1, C6, C3, O13, O14, N15, O11

| atom | x (Å) | y (Å) | z (Å) |
| --- | --- | --- | --- |
| H1 | 3.003 | -1.393 | 1.276 |
| H2 | -5.021 | -0.780 | 1.036 |
| H3 | 4.755 | 0.291 | 1.699 |
| H4 | -4.652 | -1.453 | -1.856 |
| H5 | 0.518 | 1.641 | -0.438 |
| C6 | -2.514 | -1.725 | -1.914 |
| C7 | 4.697 | 2.950 | 1.150 |
| C8 | 3.638 | 1.923 | 0.869 |
| H9 | 0.039 | -2.747 | 0.523 |
| C10 | 3.827 | 0.589 | 1.229 |
| C11 | 2.846 | -0.363 | 0.992 |
| O12 | 0.792 | -2.154 | 0.795 |
| H13 | -3.980 | -2.313 | -0.455 |
| H14 | -2.613 | -2.631 | -2.512 |
| H15 | 5.688 | 2.554 | 0.938 |
| C16 | -0.409 | -0.879 | -0.769 |
| C17 | 1.449 | 1.333 | 0.016 |
| H18 | -4.675 | 0.948 | 0.809 |
| O19 | -1.303 | -3.008 | -0.333 |
| C20 | -1.370 | -1.931 | -0.952 |
| C21 | -3.808 | -1.491 | -1.159 |
| C22 | 0.627 | -1.030 | 0.111 |
| H23 | 4.679 | 3.249 | 2.198 |
| C24 | 1.646 | -0.003 | 0.373 |
| H25 | 2.261 | 3.310 | -0.016 |
| H26 | -5.726 | 0.095 | -0.342 |
| H27 | 4.548 | 3.843 | 0.546 |
| H28 | -0.518 | 0.033 | -1.330 |
| C29 | 2.433 | 2.279 | 0.263 |
| O30 | -3.690 | -0.268 | -0.467 |
| C31 | -4.843 | 0.006 | 0.297 |
| H32 | -2.324 | -0.880 | -2.574 |

Bonds of each atom but hydrogen, with their lengths:
C6: H14 1.090, C20 1.509, C21 1.516, H32 1.089
C7: C8 1.502, H15 1.088, H23 1.090, H27 1.088
C8: C7 1.502, C10 1.395, C29 1.395
C10: H3 1.082, C8 1.395, C11 1.387
C11: H1 1.080, C10 1.387, C24 1.397
O12: H9 0.996, C22 1.326
C16: C20 1.437, C22 1.368, H28 1.076
C17: H5 1.081, C24 1.397, C29 1.387
O19: C20 1.244
C20: C6 1.509, C16 1.437, O19 1.244
C21: H4 1.095, C6 1.516, H13 1.096, O30 1.410
C22: O12 1.326, C16 1.368, C24 1.470
C24: C11 1.397, C17 1.397, C22 1.470
C29: C8 1.395, C17 1.387, H25 1.082
O30: C21 1.410, C31 1.410
C31: H2 1.093, H18 1.085, H26 1.094, O30 1.410

Double bonds: C16=C22, O19=C20
Aromatic bonds: C8:C10, C8:C29, C10:C11, C11:C24, C17:C24, C17:C29

SMILES: COCCC(=O)/C=C(\O)c1ccc(C)cc1

Atoms in the order of the SMILES: C31, O30, C21, C6, C20, O19, C16, C22, O12, C24, C11, C10, C8, C7, C29, C17